Bond strengths, computed (isolated molecules, 298.15 K, some bonds left out, machine-learned potential, ±2 kJ/mol)

CC(C[N+](=O)[O-])OO

bond: radicals formed | bond dissociation enthalpy (kJ/mol)
C-H: [CH2]C(C[N+](=O)[O-])OO + hydrogen atom, [H] | 433
C-H: CC([CH][N+](=O)[O-])OO + hydrogen atom, [H] | 426
O-H: CC(C[N+](=O)[O-])O[O] + hydrogen atom, [H] | 370
C-O: C[CH]C[N+](=O)[O-] + [O]O | 298
C-N: [CH2]C(C)OO + O=[N+][O-] | 263
O-O: CC([O])C[N+](=O)[O-] + hydroxyl radical, [OH] | 196

C#CCOC(=N)CCC#N

C-H: [C]#CCOC(=N)CCC#N + hydrogen atom, [H] | 560
C-C: [C]#C + [CH2]OC(=N)CCC#N | 509
C-C: C#CCOC(=N)C[CH2] + [C]#N | 504
N-H: C#CCOC(=[N])CCC#N + hydrogen atom, [H] | 415
C-O: C#CC[O] + N#CCC[C]=N | 407
C-C: C#CCO[C]=N + [CH2]CC#N | 397
C-H: C#CCOC(=N)[CH]CC#N + hydrogen atom, [H] | 391
C-H: C#CCOC(=N)C[CH]C#N + hydrogen atom, [H] | 391
C-H: C#C[CH]OC(=N)CCC#N + hydrogen atom, [H] | 368
C-C: C#CCOC([CH2])=N + [CH2]C#N | 319
C-O: C#C[CH2] + N#CCCC(=N)[O] | 282

CSc1cc(N(C)C)on1

C-H: CSc1[c]c(N(C)C)on1 + hydrogen atom, [H] | 509
C-N: CSc1c[c]on1 + C[N]C | 442
C-H: [CH2]Sc1cc(N(C)C)on1 + hydrogen atom, [H] | 400
C-H: [CH2]N(C)c1cc(SC)no1 + hydrogen atom, [H] | 387
C-S: C[S] + CN(C)c1c[c]no1 | 381
C-S: methyl radical, [CH3] + CN(C)c1cc([S])no1 | 301
C-N: C[N]c1cc(SC)no1 + methyl radical, [CH3] | 290

C=Cc1c[nH]c(N)n1

C-C: vinyl radical, [CH]=C + Nc1n[c]c[nH]1 | 517
C-H: C=Cc1[c][nH]c(N)n1 + hydrogen atom, [H] | 489
C-H: [CH]=Cc1c[nH]c(N)n1 + hydrogen atom, [H] | 471
C-N: C=Cc1c[nH][c]n1 + amino radical, [NH2] | 461
C-H: C=[C]c1c[nH]c(N)n1 + hydrogen atom, [H] | 445
N-H: C=Cc1c[nH]c([NH])n1 + hydrogen atom, [H] | 351
N-H: C=CC1=C[N]C(N)=N1 + hydrogen atom, [H] | 325

CC(=O)CC(=O)CC(=O)CCl

C-H: [CH2]C(=O)CC(=O)CC(=O)CCl + hydrogen atom, [H] | 406
C-H: CC(=O)[CH]C(=O)CC(=O)CCl + hydrogen atom, [H] | 384
C-H: CC(=O)CC(=O)[CH]C(=O)CCl + hydrogen atom, [H] | 382
C-H: CC(=O)CC(=O)CC(=O)[CH]Cl + hydrogen atom, [H] | 377
C-C: methyl radical, [CH3] + O=[C]CC(=O)CC(=O)CCl | 360
C-C: CC(=O)CC(=O)C[C]=O + [CH2]Cl | 338
C-C: [CH2]C(C)=O + O=[C]CC(=O)CCl | 331
C-C: CC(=O)C[C]=O + [CH2]C(=O)CCl | 328
C-C: acetyl radical, C[C]=O + [CH2]C(=O)CC(=O)CCl | 328
C-C: [CH2]C(=O)CC(C)=O + O=[C]CCl | 327
C-Cl: [CH2]C(=O)CC(=O)CC(C)=O + chlorine atom, [Cl] | 319

CC(=O)NC1CC(CN)CCC1=O

N-H: CC(=O)[N]C1CC(CN)CCC1=O + hydrogen atom, [H] | 459
C-H: CC(=O)NC1[CH]C(CN)CCC1=O + hydrogen atom, [H] | 420
N-H: CC(=O)NC1CC(C[NH])CCC1=O + hydrogen atom, [H] | 416
C-H: CC(=O)NC1CC(CN)[CH]CC1=O + hydrogen atom, [H] | 415
C-N: acetyl radical, C[C]=O + [NH]C1CC(CN)CCC1=O | 413
C-H: [CH2]C(=O)NC1CC(CN)CCC1=O + hydrogen atom, [H] | 411
C-H: CC(=O)NC1C[C](CN)CCC1=O + hydrogen atom, [H] | 409
C-H: CC(=O)NC1CC([CH]N)CCC1=O + hydrogen atom, [H] | 387
C-H: CC(=O)NC1CC(CN)C[CH]C1=O + hydrogen atom, [H] | 385
C-N: CC([NH])=O + NCC1C[CH]C(=O)CC1 | 380
C-C: methyl radical, [CH3] + NCC1CCC(=O)C(N[C]=O)C1 | 372
C-N: [CH2]C1CCC(=O)C(NC(C)=O)C1 + amino radical, [NH2] | 360
C-C: CC(=O)NC1C[CH]CCC1=O + [CH2]N | 344
C-H: CC(=O)N[C]1CC(CN)CCC1=O + hydrogen atom, [H] | 340

CS(=O)CC(C=O)N=O

C-H: [CH2]S(=O)CC(C=O)N=O + hydrogen atom, [H] | 426
C-H: CS(=O)CC([C]=O)N=O + hydrogen atom, [H] | 383
C-H: CS(=O)C[C](C=O)N=O + hydrogen atom, [H] | 267
C-C: [CH2]S(C)=O + O=C[CH]N=O | 234
C-S: methyl radical, [CH3] + O=CC(C[S]=O)N=O | 233
C-C: CS(=O)C[CH]N=O + formyl radical, [CH]=O | 211
C-N: CS(=O)C[CH]C=O + [N]=O | 112

NC(=O)C1CCCC(S)O1

N-H: [NH]C(=O)C1CCCC(S)O1 + hydrogen atom, [H] | 485
C-N: amino radical, [NH2] + O=[C]C1CCCC(S)O1 | 427
C-H: NC(=O)C1[CH]CCC(S)O1 + hydrogen atom, [H] | 420
C-H: NC(=O)C1C[CH]CC(S)O1 + hydrogen atom, [H] | 415
C-H: NC(=O)C1CC[CH]C(S)O1 + hydrogen atom, [H] | 414
C-H: NC(=O)C1CCC[C](S)O1 + hydrogen atom, [H] | 389
C-H: NC(=O)[C]1CCCC(S)O1 + hydrogen atom, [H] | 375
S-H: NC(=O)C1CCCC([S])O1 + hydrogen atom, [H] | 366
C-C: N[C]=O + SC1CCC[CH]O1 | 363
C-S: NC(=O)C1CCC[CH]O1 + sulfanyl radical, [SH] | 305